**Calculated reaction thermochemistry (isolated molecules, 298.15 K, ±4 kJ/mol)**

| reaction | reaction enthalpy (kJ/mol) | ΔG (kJ/mol) |
| --- | --- | --- |
| CC(=O)Oc1c[nH]c2cc(F)ccc12 + water, O ⇌ acetic acid, CC(=O)O + Oc1c[nH]c2cc(F)ccc12 | 6.1 | -1.8 |
| CC(=O)Oc1c[nH]c2cc(F)ccc12 + chlorine, ClCl ⇌ CC(=O)Oc1c[nH]c2cc(F)cc(Cl)c12 + hydrogen chloride, Cl | -115.2 | -112.7 |
| CC(=O)Oc1c[nH]c2cc(F)ccc12 + nitric acid, O[N+](=O)[O-] ⇌ CC(=O)Oc1c[nH]c2cc(F)c([N+](=O)[O-])cc12 + water, O | -101.9 | -95.8 |
| CC(=O)Oc1c[nH]c2cc(F)ccc12 + methane, C ⇌ ethane, CC + O=COc1c[nH]c2cc(F)ccc12 | 41.9 | 41.4 |
| CC(=O)Oc1c[nH]c2cc(F)ccc12 + chlorine, ClCl ⇌ O=C(CCl)Oc1c[nH]c2cc(F)ccc12 + hydrogen chloride, Cl | -94.6 | -90.7 |
| CC(=O)Oc1c[nH]c2cc(F)ccc12 + nitric acid, O[N+](=O)[O-] ⇌ CC(=O)Oc1c[nH]c2c([N+](=O)[O-])c(F)ccc12 + water, O | -110.5 | -102.8 |
| CC(=O)Oc1c[nH]c2cc(F)ccc12 + chlorine, ClCl ⇌ CC(=O)Oc1c[nH]c2cc(F)c(Cl)cc12 + hydrogen chloride, Cl | -110.4 | -108.3 |